## Conformers of CC(=O)NN1CCC(CN)CC1, computed (gas phase, atoms numbered as in the SMILES, hydrogens last, from a machine-learned potential, ±0.1 kcal/mol)

conformer: shape | ΔE (kcal/mol)
1: C1-C2-N4-N5 1°; C2-N4-N5-C6 -119°; C7-C8-C9-N10 -175°; C8-C9-N10-H24 -74°; N4 on N5 equatorial; C9 on C8 equatorial | 0.00
2: C1-C2-N4-N5 180°; C2-N4-N5-C6 -64°; C7-C8-C9-N10 63°; C8-C9-N10-H24 -175°; N4 on N5 equatorial; C9 on C8 equatorial | 0.49
3: C1-C2-N4-N5 180°; C2-N4-N5-C6 -63°; C7-C8-C9-N10 63°; C8-C9-N10-H24 56°; N4 on N5 equatorial; C9 on C8 equatorial | 0.57
4: C1-C2-N4-N5 -4°; C2-N4-N5-C6 -115°; C7-C8-C9-N10 62°; C8-C9-N10-H24 68°; N4 on N5 equatorial; C9 on C8 axial | 1.33
5: C1-C2-N4-N5 2°; C2-N4-N5-C6 -120°; C7-C8-C9-N10 61°; C8-C9-N10-H24 167°; N4 on N5 equatorial; C9 on C8 axial | 2.07